Calculated reaction thermochemistry (gas phase, 298.15 K, machine-learned potential, ±3 kJ/mol):

| reaction | type | heat of reaction (kJ/mol) | Gibbs energy of reaction (kJ/mol) |
| --- | --- | --- | --- |
| CN(CCF)[N+](=O)[O-] + ClCl = O=[N+]([O-])N(CCl)CCF + Cl | chlorination of a saturated carbon | -119 | -117 |
| CN(CCF)[N+](=O)[O-] + C = CCN(C)[N+](=O)[O-] + CF | exchange of groups with methane | 21 | 16 |
| CN(CCF)[N+](=O)[O-] + C = CCF + CN(C)[N+](=O)[O-] | exchange of groups with methane | 13 | 4 |
| CN(CCF)[N+](=O)[O-] + ClCl = CN(CC(F)Cl)[N+](=O)[O-] + Cl | chlorination of a saturated carbon | -126 | -124 |
| CN(CCN)[N+](=O)[O-] + ClCl = CN(CC(N)Cl)[N+](=O)[O-] + Cl | chlorination of a saturated carbon | -147 | -145 |
| CN(CCN)[N+](=O)[O-] + C = CCN(C)[N+](=O)[O-] + CN | exchange of groups with methane | 21 | 10 |
| CN(CCN)[N+](=O)[O-] + ClCl = NCCN(CCl)[N+](=O)[O-] + Cl | chlorination of a saturated carbon | -116 | -118 |
| CN(CCN)[N+](=O)[O-] + C = CCN + CN(C)[N+](=O)[O-] | exchange of groups with methane | 22 | 9 |
| CN(CCO)[N+](=O)[O-] + C = CCO + CN(C)[N+](=O)[O-] | exchange of groups with methane | 19 | 7 |
| CN(CCO)[N+](=O)[O-] = CN(CC=O)[N+](=O)[O-] + [H][H] | loss of hydrogen from the alcohol | 79 | 41 |
| CN(CCO)[N+](=O)[O-] + C = CCN(C)[N+](=O)[O-] + CO | exchange of groups with methane | 23 | 13 |
| CN(CCO)[N+](=O)[O-] + ClCl = CN(C(Cl)CO)[N+](=O)[O-] + Cl | chlorination of a saturated carbon | -118 | -117 |
| CN(CCl)[N+](=O)[O-] + ClCl = O=[N+]([O-])N(CCl)CCl + Cl | chlorination of a saturated carbon | -105 | -106 |
| CN(CCl)[N+](=O)[O-] + O = CN(CO)[N+](=O)[O-] + Cl | exchange of chlorine for hydroxyl | 4 | 7 |
| CN(CCl)[N+](=O)[O-] + ClCl = CN(C(Cl)Cl)[N+](=O)[O-] + Cl | chlorination of a saturated carbon | -99 | -96 |
| CN(CN)[N+](=O)[O-] + ClCl = NCN(CCl)[N+](=O)[O-] + Cl | chlorination of a saturated carbon | -116 | -113 |
| CN(CN)[N+](=O)[O-] + ClCl = CN(C(N)Cl)[N+](=O)[O-] + Cl | chlorination of a saturated carbon | -127 | -124 |
| CN(COc1ccccc1)[N+](=O)[O-] + ClCl = CN(COc1ccccc1Cl)[N+](=O)[O-] + Cl | chlorination of the aromatic ring | -115 | -115 |
| CN(COc1ccccc1)[N+](=O)[O-] + ClCl = CN(COc1cccc(Cl)c1)[N+](=O)[O-] + Cl | chlorination of the aromatic ring | -121 | -120 |
| CN(COc1ccccc1)[N+](=O)[O-] + O[N+](=O)[O-] = CN(COc1cccc([N+](=O)[O-])c1)[N+](=O)[O-] + O | nitration of the aromatic ring with nitric acid | -124 | -118 |
| CN(COc1ccccc1)[N+](=O)[O-] + ClCl = CN(C(Cl)Oc1ccccc1)[N+](=O)[O-] + Cl | chlorination of a saturated carbon | -121 | -119 |
| CN(CS(C)(=O)=O)[N+](=O)[O-] + ClCl = CN(CS(=O)(=O)CCl)[N+](=O)[O-] + Cl | chlorination of a saturated carbon | -94 | -90 |
| CN(CS(C)(=O)=O)[N+](=O)[O-] + ClCl = CN(C(Cl)S(C)(=O)=O)[N+](=O)[O-] + Cl | chlorination of a saturated carbon | -100 | -97 |
| CN(CS)[N+](=O)[O-] + ClCl = O=[N+]([O-])N(CS)CCl + Cl | chlorination of a saturated carbon | -109 | -108 |
| CN(CS)[N+](=O)[O-] + ClCl = CN(C(S)Cl)[N+](=O)[O-] + Cl | chlorination of a saturated carbon | -102 | -100 |
| CN(C[N+](=O)[O-])[N+](=O)[O-] + ClCl = CN(C(Cl)[N+](=O)[O-])[N+](=O)[O-] + Cl | chlorination of a saturated carbon | -87 | -85 |
| CN(C[N+](=O)[O-])[N+](=O)[O-] + 3 [H][H] = CN(CN)[N+](=O)[O-] + 2 O | reduction of the nitro group with hydrogen | -451 | -438 |
| CN(C[N+](=O)[O-])[N+](=O)[O-] + ClCl = O=[N+]([O-])CN(CCl)[N+](=O)[O-] + Cl | chlorination of a saturated carbon | -106 | -107 |
| CN(C[SiH3])[N+](=O)[O-] + ClCl = CN(C([SiH3])Cl)[N+](=O)[O-] + Cl | chlorination of a saturated carbon | -126 | -121 |
| CN(C[SiH3])[N+](=O)[O-] + ClCl = O=[N+]([O-])N(C[SiH3])CCl + Cl | chlorination of a saturated carbon | -124 | -119 |
| CN(C[Si](C)(C)C)[N+](=O)[O-] + ClCl = C[Si](C)(C)CN(CCl)[N+](=O)[O-] + Cl | chlorination of a saturated carbon | -122 | -121 |
| CN(C[Si](C)(C)C)[N+](=O)[O-] + ClCl = CN(C(Cl)[Si](C)(C)C)[N+](=O)[O-] + Cl | chlorination of a saturated carbon | -130 | -128 |
| CN(Cc1ccc(C(F)(F)F)cc1)[N+](=O)[O-] + ClCl = CN(Cc1ccc(C(F)(F)F)c(Cl)c1)[N+](=O)[O-] + Cl | chlorination of the aromatic ring | -109 | -105 |
| CN(Cc1ccc(C(F)(F)F)cc1)[N+](=O)[O-] + ClCl = CN(C(Cl)c1ccc(C(F)(F)F)cc1)[N+](=O)[O-] + Cl | chlorination of a saturated carbon | -121 | -119 |
| CN(Cc1ccc(C(F)(F)F)cc1)[N+](=O)[O-] + O[N+](=O)[O-] = CN(Cc1ccc(C(F)(F)F)c([N+](=O)[O-])c1)[N+](=O)[O-] + O | nitration of the aromatic ring with nitric acid | -91 | -83 |
| CN(Cc1ccc(C(F)(F)F)cc1)[N+](=O)[O-] + ClCl = CN(Cc1ccc(C(F)(F)F)cc1Cl)[N+](=O)[O-] + Cl | chlorination of the aromatic ring | -119 | -115 |